Proton affinities (computed, gas phase, 298.15 K, ±0.02 eV)

C=Cc1cccc(C(C)=O)c1:

ion formed,atom,proton affinity (eV)
C=Cc1cccc(C(C)=[OH+])c1,O,8.923

CC(=O)Nc1cncc([N+](=O)[O-])c1:

ion formed,atom,proton affinity (eV)
CC(=O)Nc1c[nH+]cc([N+](=O)[O-])c1,N,9.338
CC(=[OH+])Nc1cncc([N+](=O)[O-])c1,O,8.659

C=CCC(C)(C)O:

ion formed,atom,proton affinity (eV)
C=CCC(C)(C)[OH2+],O,8.602